## Heats of reaction (computed, gas phase, 298.15 K, ±0.7 kcal/mol)

| reaction | type | ΔH (kcal/mol) | ΔG (kcal/mol) |
| --- | --- | --- | --- |
| O=Cc1ncccc1[N+](=O)[O-] + 3 [H][H] (hydrogen) → Nc1cccnc1C=O + 2 O (water) | reduction of the nitro group with hydrogen | -124.3 | -120.4 |
| O=Cc1ncccc1[N+](=O)[O-] + O (water) → O=[N+]([O-])c1cccnc1C(O)O | hydration of the carbonyl group | -10.7 | 1.0 |
| O=Cc1ncccc1[N+](=O)[O-] + ClCl (chlorine) → O=Cc1nc(Cl)ccc1[N+](=O)[O-] + Cl (hydrogen chloride) | chlorination of the aromatic ring | -29.0 | -28.6 |
| O=Cc1ncccc1[N+](=O)[O-] + [H][H] (hydrogen) → O=[N+]([O-])c1cccnc1CO | hydrogenation of the C=O bond | -23.7 | -14.4 |
| O=Cc1ncccc1[N+](=O)[O-] + C (methane) → C=O (formaldehyde) + Cc1ncccc1[N+](=O)[O-] | exchange of groups with methane | 4.0 | 2.8 |
| O=Cc1ncccc1[N+](=O)[O-] + CO (methanol) → COC(O)c1ncccc1[N+](=O)[O-] | addition of methanol to the carbonyl group | -16.4 | -3.2 |
| O=Cc1ncccc1[N+](=O)[O-] + C#N (hydrogen cyanide) → N#CC(O)c1ncccc1[N+](=O)[O-] | addition of hydrogen cyanide to the carbonyl group | -16.2 | -4.5 |
| O=Cc1ncccc1[N+](=O)[O-] + CN (methylamine) → CN=Cc1ncccc1[N+](=O)[O-] + O (water) | imine formation with methylamine | -8.3 | -6.8 |